**Bond strengths (calculated, isolated molecules, 298.15 K, from a machine-learned potential, ±0.5 kcal/mol)**

**O=S(=O)(OC[SiH3])c1ccccc1**

{"bond": "C-H", "radicals_formed": "O=S(=O)(OC[SiH3])c1[c]cccc1 + hydrogen atom, [H]", "bond_dissociation_enthalpy_kcal_per_mol": 114.9}
{"bond": "C-H", "radicals_formed": "O=S(=O)(OC[SiH3])c1c[c]ccc1 + hydrogen atom, [H]", "bond_dissociation_enthalpy_kcal_per_mol": 113.4}
{"bond": "C-H", "radicals_formed": "O=S(=O)(OC[SiH3])c1cc[c]cc1 + hydrogen atom, [H]", "bond_dissociation_enthalpy_kcal_per_mol": 113.1}
{"bond": "C-H", "radicals_formed": "O=S(=O)(O[CH][SiH3])c1ccccc1 + hydrogen atom, [H]", "bond_dissociation_enthalpy_kcal_per_mol": 94.8}
{"bond": "Si-H", "radicals_formed": "O=S(=O)(OC[SiH2])c1ccccc1 + hydrogen atom, [H]", "bond_dissociation_enthalpy_kcal_per_mol": 93.0}
{"bond": "C-S", "radicals_formed": "O=[S](=O)OC[SiH3] + phenyl radical, [c]1ccccc1", "bond_dissociation_enthalpy_kcal_per_mol": 88.9}
{"bond": "C-Si", "radicals_formed": "[CH2]OS(=O)(=O)c1ccccc1 + [SiH3]", "bond_dissociation_enthalpy_kcal_per_mol": 83.2}
{"bond": "C-O", "radicals_formed": "[O]S(=O)(=O)c1ccccc1 + [CH2][SiH3]", "bond_dissociation_enthalpy_kcal_per_mol": 82.2}
{"bond": "O-S", "radicals_formed": "O=[S](=O)c1ccccc1 + [O]C[SiH3]", "bond_dissociation_enthalpy_kcal_per_mol": 73.4}

**C#CCNC(=O)C(CC)CF**

{"bond": "C-H", "radicals_formed": "[C]#CCNC(=O)C(CC)CF + hydrogen atom, [H]", "bond_dissociation_enthalpy_kcal_per_mol": 133.7}
{"bond": "C-C", "radicals_formed": "[C]#C + [CH2]NC(=O)C(CC)CF", "bond_dissociation_enthalpy_kcal_per_mol": 117.9}
{"bond": "C-F", "radicals_formed": "C#CCNC(=O)C([CH2])CC + fluorine atom, [F]", "bond_dissociation_enthalpy_kcal_per_mol": 113.6}
{"bond": "N-H", "radicals_formed": "C#CC[N]C(=O)C(CC)CF + hydrogen atom, [H]", "bond_dissociation_enthalpy_kcal_per_mol": 109.2}
{"bond": "C-H", "radicals_formed": "C#CCNC(=O)C(C[CH2])CF + hydrogen atom, [H]", "bond_dissociation_enthalpy_kcal_per_mol": 101.9}
{"bond": "C-H", "radicals_formed": "C#CCNC(=O)C([CH]F)CC + hydrogen atom, [H]", "bond_dissociation_enthalpy_kcal_per_mol": 100.3}
{"bond": "C-H", "radicals_formed": "C#CCNC(=O)C([CH]C)CF + hydrogen atom, [H]", "bond_dissociation_enthalpy_kcal_per_mol": 99.8}
{"bond": "C-N", "radicals_formed": "C#CC[NH] + CCC([C]=O)CF", "bond_dissociation_enthalpy_kcal_per_mol": 98.7}
{"bond": "C-H", "radicals_formed": "C#CCNC(=O)[C](CC)CF + hydrogen atom, [H]", "bond_dissociation_enthalpy_kcal_per_mol": 94.2}
{"bond": "C-C", "radicals_formed": "C#CCNC(=O)C([CH2])CF + methyl radical, [CH3]", "bond_dissociation_enthalpy_kcal_per_mol": 91.1}
{"bond": "C-C", "radicals_formed": "C#CCN[C]=O + CC[CH]CF", "bond_dissociation_enthalpy_kcal_per_mol": 88.1}
{"bond": "C-C", "radicals_formed": "C#CCNC(=O)[CH]CC + [CH2]F", "bond_dissociation_enthalpy_kcal_per_mol": 86.2}
{"bond": "C-C", "radicals_formed": "C#CCNC(=O)[CH]CF + ethyl radical, [CH2]C", "bond_dissociation_enthalpy_kcal_per_mol": 85.3}
{"bond": "C-N", "radicals_formed": "C#C[CH2] + CCC(CF)C([NH])=O", "bond_dissociation_enthalpy_kcal_per_mol": 84.5}
{"bond": "C-H", "radicals_formed": "C#C[CH]NC(=O)C(CC)CF + hydrogen atom, [H]", "bond_dissociation_enthalpy_kcal_per_mol": 82.5}

**CCC(C)c1ccc(Cl)cc1**

{"bond": "C-H", "radicals_formed": "CCC(C)c1c[c]c(Cl)cc1 + hydrogen atom, [H]", "bond_dissociation_enthalpy_kcal_per_mol": 114.1}
{"bond": "C-H", "radicals_formed": "CCC(C)c1[c]cc(Cl)cc1 + hydrogen atom, [H]", "bond_dissociation_enthalpy_kcal_per_mol": 112.7}
{"bond": "C-C", "radicals_formed": "C[CH]CC + Clc1cc[c]cc1", "bond_dissociation_enthalpy_kcal_per_mol": 102.1}
{"bond": "C-H", "radicals_formed": "[CH2]C(CC)c1ccc(Cl)cc1 + hydrogen atom, [H]", "bond_dissociation_enthalpy_kcal_per_mol": 101.5}
{"bond": "C-H", "radicals_formed": "[CH2]CC(C)c1ccc(Cl)cc1 + hydrogen atom, [H]", "bond_dissociation_enthalpy_kcal_per_mol": 101.5}
{"bond": "C-H", "radicals_formed": "C[CH]C(C)c1ccc(Cl)cc1 + hydrogen atom, [H]", "bond_dissociation_enthalpy_kcal_per_mol": 98.9}
{"bond": "C-Cl", "radicals_formed": "CCC(C)c1cc[c]cc1 + chlorine atom, [Cl]", "bond_dissociation_enthalpy_kcal_per_mol": 97.3}
{"bond": "C-C", "radicals_formed": "methyl radical, [CH3] + [CH2]C(C)c1ccc(Cl)cc1", "bond_dissociation_enthalpy_kcal_per_mol": 90.0}
{"bond": "C-H", "radicals_formed": "CC[C](C)c1ccc(Cl)cc1 + hydrogen atom, [H]", "bond_dissociation_enthalpy_kcal_per_mol": 87.1}
{"bond": "C-C", "radicals_formed": "CC[CH]c1ccc(Cl)cc1 + methyl radical, [CH3]", "bond_dissociation_enthalpy_kcal_per_mol": 77.0}
{"bond": "C-C", "radicals_formed": "ethyl radical, [CH2]C + C[CH]c1ccc(Cl)cc1", "bond_dissociation_enthalpy_kcal_per_mol": 75.8}